Heats of reaction (computed, isolated molecules, 298.15 K, ±0.5 kcal/mol)

reaction: heat of reaction (kcal/mol); ΔG (kcal/mol); log10 K
NC(CO)=NCCl + Cl ⇌ CN=C(N)CO + ClCl: 31.2; 30.4; -22.3
CCO + CN=CN ⇌ CN=C(N)CO + C: -8.7; -6.5; 4.8
CN=C(O)C(Cl)CO + Cl ⇌ CN=C(O)CCO + ClCl: 29.7; 28.9; -21.2
CCCO + CN=CO ⇌ CN=C(O)CCO + C: -8.4; -6.3; 4.6
CC1CO1 + CN=C(C)S ⇌ CN=C(S)CC1CO1 + C: -3.0; -0.6; 0.4
CNC(S)CC1CO1 ⇌ CN=C(S)CC1CO1 + [H][H]: 16.4; 7.8; -5.7
CC#N + CCC(S)=NC ⇌ CN=C(S)CCC#N + C: -2.0; -1.0; 0.7
CN=C(S)C(Cl)CC#N + Cl ⇌ CN=C(S)CCC#N + ClCl: 26.2; 25.4; -18.6
CCN + CN=C(C)S ⇌ CN=C(S)CCN + C: -3.4; -0.5; 0.4
NCCC(S)=NCCl + Cl ⇌ CN=C(S)CCN + ClCl: 28.4; 27.5; -20.1
OCC([SiH3])=NCCl + Cl ⇌ CN=C([SiH3])CO + ClCl: 29.0; 27.7; -20.3
CN=C([SiH3])C(O)Cl + Cl ⇌ CN=C([SiH3])CO + ClCl: 33.9; 33.1; -24.3
C=NC + CCB(O)O ⇌ CN=CCB(O)O + C: -15.2; -12.8; 9.4
CN=CC(Cl)B(O)O + Cl ⇌ CN=CCB(O)O + ClCl: 24.8; 24.2; -17.8
C=NC + CCC(=O)OC ⇌ CN=CCC(=O)OC + C: -6.7; -4.9; 3.6
CN=CC(Cl)C(=O)OC + Cl ⇌ CN=CCC(=O)OC + ClCl: 24.8; 24.2; -17.8